Acidities of C#CC=CC(C=O)SC (calculated, gas phase, 298.15 K, machine-learned potential, ±2 kJ/mol)

ion formed,atom,deprotonation enthalpy (kJ/mol)
C#CC=C[C-](C=O)SC,C,1390.2
[C-]#CC=CC(C=O)SC,C,1529.0